Reaction enthalpies from bond strengths (computed, isolated molecules, 298.15 K, bond dissociation enthalpies in kJ/mol, ±2 kJ/mol)

COC(=O)C(N)C(C)=O + bromine, BrBr → CC(=O)C(N)C(=O)OCBr + hydrogen bromide, Br; broken C-H in COC(=O)C(N)C(C)=O 417.7, Br-Br in bromine, BrBr 192.5; formed C-Br in CC(=O)C(N)C(=O)OCBr 283.5, H-Br in hydrogen bromide, Br 364.7; ΔH 610.2 - 648.2 = -38.0 kJ/mol